## Conformers of O=C(O)[C@@H](Cc1ccccc1)c1ccco1 (calculated, gas phase, atoms numbered as in the SMILES, hydrogens last, from a machine-learned potential, ±0.1 kcal/mol)

| conformer | shape | relative energy (kcal/mol) |
| --- | --- | --- |
| 1 | O1-C2-O3-H17 -1°; O1-C2-C4-C5 -3°; C2-C4-C5-C6 -176°; C4-C5-C6-C7 -91°; C2-C4-C12-C13 123° | 0.00 |
| 2 | O1-C2-O3-H17 0°; O1-C2-C4-C5 -45°; C2-C4-C5-C6 -66°; C4-C5-C6-C7 -82°; C2-C4-C12-C13 -26° | 0.05 |
| 3 | O1-C2-O3-H17 0°; O1-C2-C4-C5 -116°; C2-C4-C5-C6 62°; C4-C5-C6-C7 82°; C2-C4-C12-C13 -11° | 0.43 |
| 4 | O1-C2-O3-H17 -1°; O1-C2-C4-C5 -31°; C2-C4-C5-C6 -69°; C4-C5-C6-C7 94°; C2-C4-C12-C13 109° | 0.49 |